Computed reaction enthalpies from bond strengths (gas phase, 298.15 K, bond dissociation enthalpies in kcal/mol, ±0.5 kcal/mol)

C=CCC(=O)NC + C -> CC + C=CCC(N)=O
Broken: C-N in C=CCC(=O)NC 95.2, C-H in C 104.7
Formed: C-C in CC 90.0, N-H in C=CCC(N)=O 112.4
ΔH = 199.9 - 202.4 = -2.5 kcal/mol

CC(=O)C1CCCC(C=O)O1 + ClCl -> CC(=O)C1CCCC(Cl)O1 + O=CCl
Broken: C-C in CC(=O)C1CCCC(C=O)O1 79.8, Cl-Cl in ClCl 57.8
Formed: C-Cl in CC(=O)C1CCCC(Cl)O1 85.1, C-Cl in O=CCl 82.9
ΔH = 137.6 - 168.0 = -30.4 kcal/mol